Bond lengths and angles, calculated (gas phase, atoms numbered as in the SMILES, hydrogens last)

**COC[C@@](C)(CC(F)F)c1csc(O)n1**

| bond | length (Å) |
| --- | --- |
| C1-O2 | 1.409 |
| O2-C3 | 1.408 |
| C3-C4 | 1.532 |
| C4-C5 | 1.527 |
| C4-C6 | 1.540 |
| C6-C7 | 1.504 |
| C7-F8 | 1.364 |
| C7-F9 | 1.362 |
| C4-C10 | 1.507 |
| C10:C11 | 1.359 |
| C11:S12 | 1.727 |
| S12:C13 | 1.724 |
| C13-O14 | 1.339 |
| C13:N15 | 1.291 |
| N15:C10 | 1.389 |

| angle | value (degrees) |
| --- | --- |
| C1-O2-C3 | 111.5 |
| O2-C3-C4 | 109.1 |
| C3-C4-C5 | 109.0 |
| C3-C4-C6 | 107.7 |
| C3-C4-C10 | 106.9 |
| C5-C4-C6 | 112.3 |
| C5-C4-C10 | 111.3 |
| C6-C4-C10 | 109.5 |
| C4-C6-C7 | 115.2 |
| C6-C7-F8 | 111.3 |
| C6-C7-F9 | 109.3 |
| F8-C7-F9 | 106.4 |
| C4-C10-C11 | 126.9 |
| C4-C10-N15 | 118.3 |

**C1CN[C@@H]2CO[C@@H]3NCCC[C@@H]3[C@H]2C1**

| bond | length (Å) |
| --- | --- |
| C1-C2 | 1.527 |
| C2-N3 | 1.461 |
| N3-C4 | 1.457 |
| C4-C5 | 1.529 |
| C5-O6 | 1.421 |
| O6-C7 | 1.419 |
| C7-N8 | 1.441 |
| N8-C9 | 1.459 |
| C9-C10 | 1.522 |
| C10-C11 | 1.521 |
| C11-C12 | 1.528 |
| C12-C13 | 1.540 |
| C13-C14 | 1.525 |
| C14-C1 | 1.525 |
| C13-C4 | 1.527 |
| C12-C7 | 1.539 |

| angle | value (degrees) |
| --- | --- |
| C2-C1-C14 | 110.5 |
| C1-C2-N3 | 113.5 |
| C2-N3-C4 | 111.6 |
| N3-C4-C5 | 109.1 |
| N3-C4-C13 | 114.0 |
| C5-C4-C13 | 110.2 |
| C4-C5-O6 | 112.9 |
| C5-O6-C7 | 111.1 |
| O6-C7-N8 | 108.3 |
| O6-C7-C12 | 107.8 |
| N8-C7-C12 | 116.0 |
| C7-N8-C9 | 115.5 |
| N8-C9-C10 | 113.2 |
| C9-C10-C11 | 108.6 |

**C1CN[C@@H]2CO[C@@H]3NCCC[C@H]3[C@@H]2C1**

| bond | length (Å) |
| --- | --- |
| C1-C2 | 1.520 |
| C2-N3 | 1.456 |
| N3-C4 | 1.455 |
| C4-C5 | 1.520 |
| C5-O6 | 1.411 |
| O6-C7 | 1.408 |
| C7-N8 | 1.440 |
| N8-C9 | 1.458 |
| C9-C10 | 1.520 |
| C10-C11 | 1.526 |
| C11-C12 | 1.526 |
| C12-C13 | 1.531 |
| C13-C14 | 1.530 |
| C14-C1 | 1.525 |
| C13-C4 | 1.534 |
| C12-C7 | 1.524 |

| angle | value (degrees) |
| --- | --- |
| C2-C1-C14 | 109.9 |
| C1-C2-N3 | 109.1 |
| C2-N3-C4 | 112.2 |
| N3-C4-C5 | 110.6 |
| N3-C4-C13 | 109.3 |
| C5-C4-C13 | 110.2 |
| C4-C5-O6 | 113.0 |
| C5-O6-C7 | 111.2 |
| O6-C7-N8 | 106.5 |
| O6-C7-C12 | 112.1 |
| N8-C7-C12 | 110.4 |
| C7-N8-C9 | 111.2 |
| N8-C9-C10 | 109.2 |
| C9-C10-C11 | 110.6 |